Calculated positions (pm), relaxed molecules. Atoms in the order of the SMILES, hydrogens last

{"atoms": ["C", "C", "C", "C", "C", "C", "Br", "N", "C", "C", "H", "H", "H", "H", "H", "H", "H", "H", "H", "H", "H", "H", "H", "H"],
 "positions": [[-354.4, 93.1, 206.1], [-287.9, 45.4, 85.2], [-234.4, 4.9, -15.1], [-165.3, -43.3, -134.7], [-19.6, 2.8, -140.4], [61.4, -44.7, -21.9], [82.5, -252.4, -47.3], [183.8, 17.6, -3.0], [273.7, 20.8, -116.9], [251.6, -19.5, 119.9], [-329.3, 30.1, 291.4], [-324.2, 195.1, 229.3], [-462.5, 91.8, 193.8], [-169.0, -152.3, -137.4], [-217.1, -7.1, -223.5], [-16.3, 112.0, -139.4], [25.1, -32.1, -233.3], [3.8, -44.1, 70.1], [359.1, 83.5, -92.1], [309.2, -79.7, -142.3], [223.9, 63.7, -203.4], [181.7, -14.3, 203.1], [333.2, 50.1, 138.0], [291.6, -121.3, 114.2]]}

Bonds of each atom but hydrogen, with their lengths:
C1: C2 146.0, H11 109.0, H12 108.9, H13 108.8
C2: C1 146.0, C3 120.7
C3: C2 120.7, C4 146.3
C4: C3 146.3, C5 152.9, H14 109.1, H15 109.0
C5: C4 152.9, C6 151.2, H16 109.3, H17 108.8
C6: C5 151.2, Br7 210.3, N8 138.6, H18 108.5
Br7: C6 210.3
N8: C6 138.6, C9 145.1, C10 145.2
C9: N8 145.1, H19 108.8, H20 109.6, H21 108.6
C10: N8 145.2, H22 108.8, H23 108.8, H24 109.5

Triple bond: C2#C3

C6 [C@@H]: H18, Br7, N8 clockwise seen from C5

SMILES: CC#CCC[C@@H](Br)N(C)C

{"atoms": ["C", "C", "C", "C", "C", "C", "C", "C", "C", "C", "Cl", "C", "C", "H", "H", "H", "H", "H", "H", "H", "H", "H", "H", "H"],
 "positions": [[-55.0, -128.4, 235.4], [0.0, -6.5, 244.8], [-22.8, 86.4, 360.2], [85.1, 40.4, 138.2], [155.8, 132.5, 79.8], [142.3, 2.6, 4.4], [54.5, -8.7, -115.5], [85.2, -100.5, -215.8], [4.7, -114.3, -328.3], [-108.3, -34.7, -340.4], [-209.6, -50.7, -480.1], [-141.4, 57.5, -242.0], [-60.0, 69.9, -130.3], [-120.3, -166.5, 312.6], [-35.7, -190.8, 149.2], [-66.2, 180.2, 325.7], [-89.8, 41.8, 433.3], [71.5, 110.4, 409.3], [195.6, 232.2, 75.8], [227.6, -64.9, 2.1], [173.4, -162.4, -205.9], [28.9, -185.5, -405.8], [-229.9, 118.5, -253.2], [-85.7, 141.5, -53.4]]}

Bonds of each atom but hydrogen, with their lengths:
C1: C2 134.1, H14 108.1, H15 108.2
C2: C1 134.1, C3 149.9, C4 144.2
C3: C2 149.9, H16 109.0, H17 108.7, H18 109.0
C4: C2 144.2, C5 130.0, C6 150.3
C5: C4 130.0, C6 150.8, H19 107.4
C6: C4 150.3, C5 150.8, C7 149.0, H20 108.8
C7: C6 149.0, C8 139.4, C13 139.7
C8: C7 139.4, C9 139.0, H21 108.2
C9: C8 139.0, C10 138.8, H22 108.0
C10: C9 138.8, Cl11 173.3, C12 138.8
Cl11: C10 173.3
C12: C10 138.8, C13 138.8, H23 108.1
C13: C7 139.7, C12 138.8, H24 108.2

Double bonds: C1=C2, C4=C5
Aromatic bonds: C7:C8, C7:C13, C8:C9, C9:C10, C10:C12, C12:C13

SMILES: C=C(C)C1=C[C@@H]1c1ccc(Cl)cc1